Tautomeric equilibria (computed, gas phase, 298.15 K, from a machine-learned potential, ±0.4 kcal/mol):

tautomer A: tautomer B; ΔH (A to B) (kcal/mol); ΔG (A to B) (kcal/mol)
COC(=O)C(=S)Cc1ccco1: COC(=O)C(S)=Cc1ccco1; -9.5; -9.1
COC(=O)C(C)=S: C=C(S)C(=O)OC; -2.5; -2.2
COC(=O)CC(=S)C(=O)OC: COC(=O)C(=S)C=C(O)OC; 2.9; 4.1
COC(=O)CC(=S)C(=O)OC: COC(=O)C=C(S)C(=O)OC; -6.3; -5.8
COC(=O)CC(=S)S: COC(=O)C=C(S)S; 0.0; -0.6
COC(=O)CC(=S)S: COC(O)=CC(=S)S; 4.3; 5.2